Conformers, calculated (gas phase, atoms numbered as in the SMILES, hydrogens last, machine-learned potential, ±0.4 kJ/mol):

**C[S@](=O)C(=O)CC(=O)c1ccc(F)cc1**

conformer,shape,relative energy (kJ/mol)
1,C1-S2-C4-O5 -62°; S2-C4-C6-C7 -71°; C4-C6-C7-O8 -24°; C6-C7-C9-C10 5°,0.0
2,C1-S2-C4-O5 -64°; S2-C4-C6-C7 -66°; C4-C6-C7-O8 -38°; C6-C7-C9-C10 -29°,0.4
3,C1-S2-C4-O5 -49°; S2-C4-C6-C7 -133°; C4-C6-C7-O8 -111°; C6-C7-C9-C10 11°,3.1
4,C1-S2-C4-O5 -57°; S2-C4-C6-C7 66°; C4-C6-C7-O8 11°; C6-C7-C9-C10 -3°,4.3

**C[S@](=O)[C@H]1C=C1CF**

conformer,shape,relative energy (kJ/mol)
1,C1-S2-C4-C5 58°; C5-C6-C7-F8 -9°,0.0
2,C1-S2-C4-C5 71°; C5-C6-C7-F8 -142°,1.6
3,C1-S2-C4-C5 -150°; C5-C6-C7-F8 146°,6.3

**O=[N+]([O-])c1ccc2c(C3CC3)c[nH]c2c1**

conformer,shape,relative energy (kJ/mol)
1,O1-N2-C4-C5 -179°; C7-C8-C9-C10 -78°,0.0
2,O1-N2-C4-C5 -180°; C7-C8-C9-C10 36°,2.8

**Cc1ccc(-c2cc(-c3cccs3)on2)cc1**

conformer,shape,relative energy (kJ/mol)
1,C4-C5-C6-C7 -4°; C7-C8-C9-C10 -179°,0.0
2,C4-C5-C6-C7 -6°; C7-C8-C9-C10 0°,1.7

**C=CSc1nc(C(=O)OC)nnc1OCSC**

conformer,shape,relative energy (kJ/mol)
1,C1-C2-S3-C4 177°; C2-S3-C4-N5 1°; N5-C6-C7-O8 -3°; C6-C7-O9-C10 -180°; N12-C13-O14-C15 -2°,0.0
2,C1-C2-S3-C4 -179°; C2-S3-C4-N5 0°; N5-C6-C7-O8 -8°; C6-C7-O9-C10 179°; N12-C13-O14-C15 2°,0.0
3,C1-C2-S3-C4 175°; C2-S3-C4-N5 -1°; N5-C6-C7-O8 -176°; C6-C7-O9-C10 180°; N12-C13-O14-C15 3°,3.6
4,C1-C2-S3-C4 176°; C2-S3-C4-N5 0°; N5-C6-C7-O8 0°; C6-C7-O9-C10 -180°; N12-C13-O14-C15 0°,14.7
5,C1-C2-S3-C4 178°; C2-S3-C4-N5 0°; N5-C6-C7-O8 -179°; C6-C7-O9-C10 -180°; N12-C13-O14-C15 1°,18.1

**CN(c1cc(C(=O)Nc2ncncn2)sc1NN)[C@H]1CCCS1**

conformer,shape,relative energy (kJ/mol)
1,C1-N2-C3-C4 60°; C4-C5-C6-O7 -175°; C5-C6-N8-C9 -174°; C6-N8-C9-N10 -170°; S15-C16-N17-N18 29°,0.0
2,C1-N2-C3-C4 57°; C4-C5-C6-O7 -166°; C5-C6-N8-C9 -174°; C6-N8-C9-N10 -164°; S15-C16-N17-N18 -29°,11.9
3,C1-N2-C3-C4 32°; C4-C5-C6-O7 -1°; C5-C6-N8-C9 177°; C6-N8-C9-N10 0°; S15-C16-N17-N18 -24°,11.9
4,C1-N2-C3-C4 -51°; C4-C5-C6-O7 -165°; C5-C6-N8-C9 -172°; C6-N8-C9-N10 20°; S15-C16-N17-N18 -30°,12.2
5,C1-N2-C3-C4 -84°; C4-C5-C6-O7 8°; C5-C6-N8-C9 -175°; C6-N8-C9-N10 -169°; S15-C16-N17-N18 -29°,13.1